Conformers (calculated, isolated molecules, atoms numbered as in the SMILES, hydrogens last, machine-learned potential, ±0.004 eV):

O/N=C/c1nccc2ccccc12

conformer	shape	relative energy (eV)
1	H14-O1-N2-C3 180°; N2-C3-C4-N5 178°	0.000
2	H14-O1-N2-C3 180°; N2-C3-C4-N5 0°	0.168

O/N=C\c1nccc2ccccc12

conformer	shape	relative energy (eV)
1	H14-O1-N2-C3 0°; N2-C3-C4-N5 0°; hydrogen bond O1-H···N5 1.70 Å	0.000
2	H14-O1-N2-C3 177°; N2-C3-C4-N5 -122°	0.128